Deprotonation enthalpies (computed, gas phase, 298.15 K, machine-learned potential, ±2 kJ/mol):

**C#CCC=CC(=C)c1ccc(C#N)cc1**

ion formed,atom,deprotonation enthalpy (kJ/mol)
[C-]#CCC=CC(=C)c1ccc(C#N)cc1,C,1554

**CC(Cl)C1CCOCC(S(C)(=O)=O)C1**

ion formed,atom,deprotonation enthalpy (kJ/mol)
CC(Cl)C1CCOC[C-](S(C)(=O)=O)C1,C,1494
[CH2-]S(=O)(=O)C1COCCC(C(C)Cl)C1,C,1508